Tautomers, computed (gas phase, 298.15 K, ±0.4 kcal/mol)

| tautomer A | tautomer B | ΔH (A to B) (kcal/mol) | ΔG (A to B) (kcal/mol) | B at equilibrium (%) |
| --- | --- | --- | --- | --- |
| CC1CCCC(C=O)N1 | CC1CCCC(=CO)N1 | 5.2 | 4.7 | <1 |
| NC(=O)C1CCCCN1 | NC(O)=C1CCCCN1 | 21.6 | 21.6 | <1 |
| NC(=O)C1CCCCN1 | N=C(O)C1CCCCN1 | 12.1 | 12.4 | <1 |
| NC1CCCC(C=O)N1 | NC1CCCC(=CO)N1 | 5.3 | 4.4 | <1 |
| O=[N+]([O-])C1CCCCN1 | [O-][N+](O)=C1CCCCN1 | 9.9 | 9.4 | <1 |